# Computed conformers (gas phase, atoms numbered as in the SMILES, hydrogens last, from a machine-learned potential, ±0.1 kcal/mol)

## C[Si](C)(C)[C@H]1CCCN[C@H]1/C=N/[C@H]1CC[C@@H]2OCCC[C@@H]12

conformer,shape,energy above the lowest (kcal/mol)
1,C1-Si2-C5-C6 -79°; N9-C10-C11-N12 -14°; C11-N12-C13-C14 116°; Si2 on C5 axial; C11 on C10 equatorial; C15 on C16 equatorial; C13 on C21 equatorial,0.00
2,C1-Si2-C5-C6 152°; N9-C10-C11-N12 -142°; C11-N12-C13-C14 120°; Si2 on C5 axial; C11 on C10 equatorial; C15 on C16 equatorial; C13 on C21 equatorial,1.64
3,C1-Si2-C5-C6 172°; N9-C10-C11-N12 -140°; C11-N12-C13-C14 61°; Si2 on C5 axial; C11 on C10 equatorial; C15 on C16 equatorial; C13 on C21 equatorial,5.89

## C[Si](C)(C)[C@H]1CCCN[C@@H]1/C=N/[C@H]1CC[C@H]2OCCC[C@@H]21

conformer,shape,energy above the lowest (kcal/mol)
1,C1-Si2-C5-C6 43°; N9-C10-C11-N12 -46°; C11-N12-C13-C14 122°; Si2 on C5 equatorial; C11 on C10 equatorial; C15 on C16 equatorial; C13 on C21 equatorial,0.00
2,C1-Si2-C5-C6 34°; N9-C10-C11-N12 114°; C11-N12-C13-C14 107°; Si2 on C5 equatorial; C11 on C10 equatorial; C15 on C16 equatorial; C13 on C21 equatorial,0.34
3,C1-Si2-C5-C6 171°; N9-C10-C11-N12 -86°; C11-N12-C13-C14 131°; Si2 on C5 equatorial; C11 on C10 equatorial; C15 on C16 equatorial; C13 on C21 equatorial,0.44
4,C1-Si2-C5-C6 66°; N9-C10-C11-N12 17°; C11-N12-C13-C14 124°; Si2 on C5 axial; C11 on C10 axial; C15 on C16 equatorial; C13 on C21 equatorial,0.92
5,C1-Si2-C5-C6 -81°; N9-C10-C11-N12 6°; C11-N12-C13-C14 114°; Si2 on C5 axial; C11 on C10 axial; C15 on C16 equatorial; C13 on C21 equatorial,1.22

## C[Si](C)(C)[C@H]1CCCN[C@H]1NO

conformer,shape,energy above the lowest (kcal/mol)
1,C1-Si2-C5-C6 -168°; N9-C10-N11-O12 -49°; C10-N11-O12-H32 -124°; Si2 on C5 equatorial; N11 on C10 axial,0.00
2,C1-Si2-C5-C6 -87°; N9-C10-N11-O12 -71°; C10-N11-O12-H32 128°; Si2 on C5 axial; N11 on C10 equatorial,2.39
3,C1-Si2-C5-C6 -47°; N9-C10-N11-O12 -66°; C10-N11-O12-H32 56°; Si2 on C5 equatorial; N11 on C10 axial; hydrogen bond O12-H···N9 2.19 Å,3.13
4,C1-Si2-C5-C6 35°; N9-C10-N11-O12 178°; C10-N11-O12-H32 122°; Si2 on C5 axial; N11 on C10 equatorial,3.50
5,C1-Si2-C5-C6 -170°; N9-C10-N11-O12 -47°; C10-N11-O12-H32 43°; hydrogen bond O12-H···N9 2.07 Å,4.77

## C[Si](C)(C)[C@H]1CCCN[C@@H]1NO

conformer,shape,energy above the lowest (kcal/mol)
1,C1-Si2-C5-C6 -84°; N9-C10-N11-O12 57°; C10-N11-O12-H32 124°; Si2 on C5 equatorial; N11 on C10 equatorial,0.00
2,C1-Si2-C5-C6 158°; N9-C10-N11-O12 164°; C10-N11-O12-H32 -119°; Si2 on C5 equatorial; N11 on C10 equatorial,4.07
3,C1-Si2-C5-C6 -77°; N9-C10-N11-O12 152°; C10-N11-O12-H32 134°; Si2 on C5 equatorial; N11 on C10 equatorial,4.59

## C[Si](C)(C)[C@H]1CCCN[C@H]1S(C)(=O)=O

conformer,shape,energy above the lowest (kcal/mol)
1,C1-Si2-C5-C6 -85°; N9-C10-S11-C12 -63°; Si2 on C5 axial; S11 on C10 equatorial,0.00
2,C1-Si2-C5-C6 -177°; N9-C10-S11-C12 -45°; Si2 on C5 equatorial; S11 on C10 axial,1.04
3,C1-Si2-C5-C6 -55°; N9-C10-S11-C12 84°; Si2 on C5 equatorial; S11 on C10 axial,1.38
4,C1-Si2-C5-C6 179°; N9-C10-S11-C12 -144°; Si2 on C5 equatorial; S11 on C10 axial,2.33
5,C1-Si2-C5-C6 33°; N9-C10-S11-C12 178°; Si2 on C5 axial; S11 on C10 equatorial,4.70

## C[Si](C)(C)[C@H]1CCCN[C@@H]1S(C)(=O)=O

conformer,shape,energy above the lowest (kcal/mol)
1,C1-Si2-C5-C6 148°; N9-C10-S11-C12 54°; Si2 on C5 equatorial; S11 on C10 equatorial,0.00
2,C1-Si2-C5-C6 155°; N9-C10-S11-C12 56°; Si2 on C5 axial; S11 on C10 axial,1.11
3,C1-Si2-C5-C6 -99°; N9-C10-S11-C12 51°,3.43
4,C1-Si2-C5-C6 174°; N9-C10-S11-C12 162°,3.63
5,C1-Si2-C5-C6 -81°; N9-C10-S11-C12 38°; Si2 on C5 equatorial; S11 on C10 equatorial,3.64